Electron affinities of radicals (computed, gas phase, 298.15 K, from a machine-learned potential, ±0.02 eV)

radical: anion | electron affinity (eV)
BrC1=N[N]C(C2CC2)=C1: Brc1cc(C2CC2)[n-]n1 | 3.049
BrC1=CC(c2ccccc2)=N[N]1: Brc1cc(-c2ccccc2)n[n-]1 | 3.267
[C]#Cc1cc(C(=O)OC)[nH]n1: [C-]#Cc1cc(C(=O)OC)[nH]n1 | 3.278
C#CC1=CC(Br)=N[N]1: C#Cc1cc(Br)n[n-]1 | 3.469
C#CC1=N[N]C(C(=O)OC)=C1: C#Cc1cc(C(=O)OC)[n-]n1 | 3.641
[C]#Cc1cc(Br)n[nH]1: [C-]#Cc1cc(Br)n[nH]1 | 3.676